## Heats of reaction, calculated (isolated molecules, 298.15 K, ±2 kJ/mol)

{"reaction": "C=CCCCC(C)C + C (methane) ⇌ C=CC (propene) + CCCC(C)C", "type": "exchange of groups with methane", "reaction_enthalpy_kj_per_mol": 10.3, "delta_g_kj_per_mol": 2.6}
{"reaction": "C=CCCCC(C)C + [H][H] (hydrogen) ⇌ CCCCCC(C)C", "type": "hydrogenation of the C=C bond", "reaction_enthalpy_kj_per_mol": -125.9, "delta_g_kj_per_mol": -89.8}
{"reaction": "C=CCCCC(C)C + C=CC=C (1,3-butadiene) ⇌ CC(C)CCCC1CC=CCC1", "type": "Diels-Alder reaction with 1,3-butadiene", "reaction_enthalpy_kj_per_mol": -164.6, "delta_g_kj_per_mol": -101.1}
{"reaction": "C=CCCCC(C)C + O (water) ⇌ CC(C)CCCC(C)O", "type": "addition of water to the C=C bond", "reaction_enthalpy_kj_per_mol": -50.2, "delta_g_kj_per_mol": -1.5}
{"reaction": "C=CCCCC(C)C + C (methane) ⇌ C=CCCCCC + CC (ethane)", "type": "exchange of groups with methane", "reaction_enthalpy_kj_per_mol": 16.4, "delta_g_kj_per_mol": 11.6}
{"reaction": "C=CCCCC(C)C + O (water) ⇌ CC(C)CCCCCO", "type": "addition of water to the C=C bond", "reaction_enthalpy_kj_per_mol": -33.4, "delta_g_kj_per_mol": 13.2}
{"reaction": "C=CCCCC(C)C + Cl (hydrogen chloride) ⇌ CC(C)CCCC(C)Cl", "type": "addition of hydrogen chloride to the C=C bond", "reaction_enthalpy_kj_per_mol": -76.2, "delta_g_kj_per_mol": -29.7}
{"reaction": "C=CCCCC(C)C + ClCl (chlorine) ⇌ C=CC(Cl)CCC(C)C + Cl (hydrogen chloride)", "type": "chlorination of a saturated carbon", "reaction_enthalpy_kj_per_mol": -130.1, "delta_g_kj_per_mol": -124.9}